**Proton affinities (computed, gas phase, 298.15 K, ±0.5 kcal/mol)**

C1Cc2nsnc2S1:

ion formed: atom, proton affinity (kcal/mol)
C1Cc2ns[nH+]c2S1: N, 206.4
C1Cc2[nH+]snc2S1: N, 202.2
C1Cc2nsnc2[SH+]1: S, 186.1

C1Cc2snnc2CN1:

C1Cc2snnc2C[NH2+]1: N, 215.2
C1Cc2sn[nH+]c2CN1: N, 215.1
C1Cc2s[nH+]nc2CN1: N, 210.9

C1NC2CCC2CO1:

C1[NH2+]C2CCC2CO1: N, 222.4

C1NC2CCC2CS1:

C1[NH2+]C2CCC2CS1: N, 222.6
C1NC2CCC2C[SH+]1: S, 206.3

C1NC2CCC2O1:

C1[NH2+]C2CCC2O1: N, 217.9
C1NC2CCC2[OH+]1: O, 192.2

C1NC2CCOC2N1:

C1NC2CCOC2[NH2+]1: N, 224.1
C1NC2OCCC2[NH2+]1: N, 222.1

C1NC2CCSC2CO1:

C1[NH2+]C2CCSC2CO1: N, 220.9
C1NC2CC[SH+]C2CO1: S, 208.3

C1NC2CCSC2N1:

C1NC2CCSC2[NH2+]1: N, 223.6
C1NC2SCCC2[NH2+]1: N, 221.5
C1NC2CC[SH+]C2N1: S, 205.7